Electron affinities of radicals, computed (gas phase, 298.15 K, ±2 kJ/mol)

radical	anion	electron affinity (kJ/mol)
CC(C)(C)C[N]C(=O)NCC=O	CC(C)(C)C[N-]C(=O)NCC=O	269
CC(C)(C)CNC(=O)[N]CC=O	CC(C)(C)CNC(=O)[N-]CC=O	276
CC(C)(C)CNC(=O)N[CH]C=O	CC(C)(C)CNC(=O)N[CH-]C=O	198
CC(C)(C)C[N]C(=O)NCCN	CC(C)(C)C[N-]C(=O)NCCN	250
CC(C)(C)CNC(=O)[N]CCN	CC(C)(C)CNC(=O)[N-]CCN	249
CC(C)(C)C[N]C(=O)NCCO	CC(C)(C)C[N-]C(=O)NCCO	277
CC(C)(C)CNC(=O)[N]CCO	CC(C)(C)CNC(=O)[N-]CCO	270
CC(C)(C)C[N]C(=O)NCCl	CC(C)(C)C[N-]C(=O)NCCl	288
CC(C)(C)C[N]C(=O)NCO	CC(C)(C)C[N-]C(=O)NCO	271
CC(C)(C)CNC(=O)[N]CO	CC(C)(C)CNC(=O)[N-]CO	265
CC(C)(C)CNC(=O)NC[O]	CC(C)(C)CNC(=O)NC[O-]	284
CC(C)(C)C[N]C(=O)NCS	CC(C)(C)C[N-]C(=O)NCS	271
CC(C)(C)CNC(=O)[N]CS	CC(C)(C)CNC(=O)[N-]CS	265
CC(C)(C)CNC(=O)NC[S]	CC(C)(C)CNC(=O)NC[S-]	246
CC(C)(C)C[N]C(=O)NCS(C)(=O)=O	CC(C)(C)C[N-]C(=O)NCS(C)(=O)=O	308
CC(C)(C)CNC(=O)[N]CS(C)(=O)=O	CC(C)(C)CNC(=O)[N-]CS(C)(=O)=O	318
CC(C)(C)CNC(=O)N[CH]S(C)(=O)=O	CC(C)(C)CNC(=O)N[CH-]S(C)(=O)=O	229
[CH2]S(=O)(=O)CNC(=O)NCC(C)(C)C	[CH2-]S(=O)(=O)CNC(=O)NCC(C)(C)C	264
CC(C)(C)C[N]C(=O)NC[N+](=O)[O-]	CC(C)(C)C[N-]C(=O)NC[N+](=O)[O-]	298
CC(C)(C)CNC(=O)[N]C[N+](=O)[O-]	CC(C)(C)CNC(=O)[N-]C[N+](=O)[O-]	323
CC(C)C[N]C(=O)NCC(C)(C)C	CC(C)C[N-]C(=O)NCC(C)(C)C	236
CC(C)CNC(=O)[N]CC(C)(C)C	CC(C)CNC(=O)[N-]CC(C)(C)C	239
CC(C)C[N]C(=O)NCC(N)=O	CC(C)C[N-]C(=O)NCC(N)=O	283
CC(C)CNC(=O)[N]CC(N)=O	CC(C)CNC(=O)[N-]CC(N)=O	283
CC(C)CNC(=O)N[CH]C(N)=O	CC(C)CNC(=O)N[CH-]C(N)=O	126
CC(C)CNC(=O)NCC([NH])=O	CC(C)CNC(=O)NCC([NH-])=O	323
CC(C)C[N]C(=O)NCC=O	CC(C)C[N-]C(=O)NCC=O	265
CC(C)CNC(=O)[N]CC=O	CC(C)CNC(=O)[N-]CC=O	274
CC(C)CNC(=O)N[CH]C=O	CC(C)CNC(=O)N[CH-]C=O	160
CC(C)C[N]C(=O)NCCc1ccccc1	CC(C)C[N-]C(=O)NCCc1ccccc1	249
CC(C)CNC(=O)[N]CCc1ccccc1	CC(C)CNC(=O)[N-]CCc1ccccc1	250